Tautomers (calculated, gas phase, 298.15 K, from a machine-learned potential, ±0.5 kcal/mol):

tautomer A,tautomer B,ΔH (A to B) (kcal/mol),ΔG (A to B) (kcal/mol),B at equilibrium (%)
SCNc1cccc(S)c1,SCN=C1C=CC=C(S)C1,23.7,23.5,<1
SCNc1cccc(S)c1,S=C1CC=CC(=NCS)C1,27.6,27.7,<1
SCNc1cccc(S)c1,S=C1C=CCC(NCS)=C1,16.7,17.0,<1
SCNc1cccc(S)c1,SCN=C1C=CCC(S)=C1,22.7,22.6,<1
CC(=O)NCS(=O)(=O)NCCO,CC(O)=NCS(=O)(=O)NCCO,10.1,10.8,<1
CC(=O)NCS(=O)(=O)NCCO,C=C(O)NCS(=O)(=O)NCCO,25.7,26.5,<1
CC(=O)c1cnccc1[N+](=O)[O-],C=C(O)c1cnccc1[N+](=O)[O-],10.1,10.8,<1
O=C(O)c1cccc2cc(Br)[nH]c12,O=C(O)C1C=CC=C2C=C(Br)N=C21,38.8,38.5,<1
COC(=O)NC(=O)NC(C)=O,C=C(O)N=C(O)N=C(O)OC,44.0,45.0,<1
COC(=O)NC(=O)NC(C)=O,COC(O)=NC(=O)NC(C)=O,10.7,11.3,<1
COC(=O)NC(=O)NC(C)=O,COC(=O)NC(O)=NC(C)=O,12.5,12.9,<1
COC(=O)NC(=O)NC(C)=O,COC(=O)N=C(O)NC(C)=O,11.4,11.9,<1
C#CCNC(=O)C(CC(C)C)C(N)=O,C#CCN=C(O)C(CC(C)C)=C(N)O,23.8,25.7,<1
C#CCNC(=O)C(CC(C)C)C(N)=O,C#CCN=C(O)C(CC(C)C)C(N)=O,12.2,12.8,<1
C#CCNC(=O)C(CC(C)C)C(N)=O,C#CCNC(=O)C(CC(C)C)=C(N)O,8.4,9.1,<1